**Enthalpies of isomers (computed, isolated molecules, 298.15 K)**

**C6H9NO2 (±0.8 kJ/mol)**

isomer: relative enthalpy (kJ/mol)
- O=[N+]([O-])/C=C/CC1CC1: 0
- O=[N+]([O-])/C=C\CC1CC1: 12

**C4H4BClN2O2 (±1.9 kJ/mol)**

- OB(O)c1nccc(Cl)n1: 0
- OB(O)c1cncnc1Cl: 22
- OB(O)c1ccnnc1Cl: 123